Reaction enthalpies from bond strengths, computed (isolated molecules, 298.15 K, bond dissociation enthalpies in kcal/mol, ±0.5 kcal/mol)

CC#CC(C)(C)CC + OO -> CCO + CC#CC(C)(C)O: ΔH -51.9 kcal/mol
  broken: C-C in CC#CC(C)(C)CC 75.5, O-O in OO 50.1
  formed: C-O in CCO 93.9, C-O in CC#CC(C)(C)O 83.6